Torsional energies, computed (isolated molecules, the rest relaxed at each angle, atoms numbered as in the SMILES, hydrogens last, ±0.4 kJ/mol):

CC#CC(=O)OC

C3-C4-O6-C7 angle (degrees)	torsional energy (kJ/mol)
-165	3.2
-150	12.2
-135	24.9
-120	37.7
-105	46.9
-90	49.9
-75	46.5
-60	39.7
-45	32.3
-30	25.9
-15	21.6
0	20.1
15	21.6
30	25.9
45	32.3
60	39.7
75	46.5
90	49.9
105	46.9
120	37.7
135	24.9
150	12.2
165	3.2
180	0.0

N=C/C=C/c1ccncc1

C3-C4-C5-C6 angle (degrees)	torsional energy (kJ/mol)
-165	0.3
-150	1.7
-135	4.8
-120	9.6
-105	14.3
-90	16.2
-75	14.2
-60	9.7
-45	4.9
-30	1.7
-15	0.3
0	0.0
15	0.3
30	1.7
45	4.9
60	9.7
75	14.2
90	16.2
105	14.3
120	9.6
135	4.8
150	1.7
165	0.3
180	0.0

CS[C@@H]1CCC1=O

C1-S2-C3-C4 angle (degrees)	torsional energy (kJ/mol)
-165	6.2
-150	9.9
-135	12.8
-120	13.6
-105	12.3
-90	11.6
-75	9.0
-60	10.4
-45	15.4
-30	20.0
-15	22.5
0	22.5
15	19.6
30	11.2
45	5.4
60	2.3
75	3.6
90	8.2
105	15.5
120	13.3
135	8.1
150	2.5
165	0.0
180	2.4